Computed positions (Å), molecules relaxed and distorted. Atoms in the order of the SMILES, hydrogens last

CSC[C@@H](N=O)[N+](=O)[O-]

743 meV higher:
C1: at (0.371, -1.730, -1.386)
S2: at (0.493, -0.054, -1.822)
C3: at (-0.579, 0.778, -0.580)
C4: at (0.187, 0.965, 0.744)
N5: at (-0.736, 1.735, 1.750)
O6: at (-1.022, 2.880, 1.289)
N7: at (0.443, -0.276, 1.358)
O8: at (1.576, -0.474, 1.791)
O9: at (-0.524, -1.033, 1.638)
H10: at (0.987, -1.968, -0.456)
H11: at (-0.663, -2.073, -1.217)
H12: at (0.637, -2.260, -2.293)
H13: at (-0.814, 1.804, -1.023)
H14: at (-1.440, 0.242, -0.384)
H15: at (1.057, 1.498, 0.611)

Relaxed:
C1: at (0.369, -1.729, -1.396)
S2: at (0.441, 0.016, -1.854)
C3: at (-0.576, 0.768, -0.574)
C4: at (0.142, 0.992, 0.741)
N5: at (-0.736, 1.753, 1.713)
O6: at (-0.972, 2.854, 1.299)
N7: at (0.435, -0.297, 1.426)
O8: at (1.590, -0.510, 1.758)
O9: at (-0.515, -1.041, 1.609)
H10: at (0.977, -1.954, -0.526)
H11: at (-0.661, -2.033, -1.226)
H12: at (0.763, -2.274, -2.251)
H13: at (-0.861, 1.751, -0.946)
H14: at (-1.478, 0.181, -0.405)
H15: at (1.083, 1.524, 0.631)

S[C@@H]1C=C(Br)C1

Relaxed:
S1: at (-1.912, -1.310, -0.225)
C2: at (-0.242, -0.837, 0.270)
C3: at (-0.088, 0.423, 1.092)
C4: at (0.710, 0.983, 0.176)
Br5: at (1.604, 2.617, 0.089)
C6: at (0.681, -0.163, -0.801)
H7: at (-2.279, -0.092, -0.642)
H8: at (0.194, -1.730, 0.717)
H9: at (-0.485, 0.726, 2.047)
H10: at (0.183, 0.040, -1.747)
H11: at (1.635, -0.658, -0.977)

298 meV higher:
S1: at (-1.912, -1.310, -0.225)
C2: at (-0.242, -0.837, 0.270)
C3: at (-0.088, 0.423, 1.092)
C4: at (0.710, 0.983, 0.176)
Br5: at (1.532, 2.486, 0.096)
C6: at (0.681, -0.163, -0.801)
H7: at (-2.279, -0.092, -0.642)
H8: at (0.194, -1.730, 0.717)
H9: at (-0.485, 0.726, 2.047)
H10: at (0.183, 0.040, -1.747)
H11: at (1.635, -0.658, -0.977)

C=C[C@@H](C=O)N/C=C\c1ccc(F)cc1

Relaxed:
C1: at (0.072, 1.823, -4.200)
C2: at (-0.143, 0.765, -3.421)
C3: at (-0.929, 0.819, -2.142)
C4: at (-2.261, 0.120, -2.333)
O5: at (-2.673, -0.739, -1.595)
N6: at (-0.227, 0.200, -1.047)
C7: at (0.826, 0.893, -0.476)
C8: at (1.346, 0.722, 0.753)
C9: at (0.904, -0.225, 1.779)
C10: at (1.086, 0.101, 3.130)
C11: at (0.688, -0.757, 4.146)
C12: at (0.107, -1.964, 3.799)
F13: at (-0.282, -2.802, 4.777)
C14: at (-0.073, -2.340, 2.483)
C15: at (0.332, -1.468, 1.477)
H16: at (0.628, 1.740, -5.121)
H17: at (-0.300, 2.802, -3.929)
H18: at (0.251, -0.211, -3.683)
H19: at (-1.188, 1.873, -1.947)
H20: at (-2.841, 0.464, -3.203)
H21: at (-0.844, -0.291, -0.416)
H22: at (1.269, 1.633, -1.131)
H23: at (2.159, 1.381, 1.022)
H24: at (1.542, 1.049, 3.386)
H25: at (0.823, -0.504, 5.186)
H26: at (-0.510, -3.300, 2.254)
H27: at (0.236, -1.783, 0.448)

6849 meV higher:
C1: at (0.046, 1.777, -4.135)
C2: at (-0.098, 0.863, -3.480)
C3: at (-0.941, 0.881, -2.113)
C4: at (-2.213, 0.027, -2.443)
O5: at (-2.737, -0.729, -1.718)
N6: at (-0.185, 0.154, -1.059)
C7: at (0.882, 0.946, -0.484)
C8: at (1.327, 0.563, 0.769)
C9: at (0.851, -0.054, 1.797)
C10: at (1.052, 0.043, 3.121)
C11: at (0.657, -0.732, 4.315)
C12: at (0.107, -2.004, 3.820)
F13: at (-0.228, -2.812, 4.750)
C14: at (-0.177, -2.231, 2.617)
C15: at (0.198, -1.490, 1.548)
H16: at (0.621, 1.741, -5.062)
H17: at (-0.320, 2.793, -3.870)
H18: at (0.366, -0.155, -3.734)
H19: at (-1.167, 1.910, -1.950)
H20: at (-2.810, 0.473, -3.221)
H21: at (-0.823, -0.159, -0.395)
H22: at (1.190, 1.664, -1.164)
H23: at (2.185, 1.469, 0.975)
H24: at (1.533, 1.137, 3.371)
H25: at (0.895, -0.464, 5.202)
H26: at (-0.390, -3.243, 2.281)
H27: at (0.246, -1.839, 0.472)

C[S@@](=O)C[C@H](O)CCO

Relaxed:
C1: at (2.520, 0.779, 1.513)
S2: at (2.541, -0.522, 0.279)
O3: at (2.028, -1.748, 0.964)
C4: at (1.185, 0.093, -0.755)
C5: at (-0.189, -0.168, -0.145)
O6: at (-0.458, -1.559, -0.129)
C7: at (-1.281, 0.520, -0.946)
C8: at (-2.675, 0.226, -0.411)
O9: at (-3.120, -1.078, -0.717)
H10: at (1.532, 0.852, 1.962)
H11: at (3.250, 0.495, 2.266)
H12: at (2.812, 1.717, 1.046)
H13: at (1.261, -0.443, -1.701)
H14: at (1.370, 1.153, -0.931)
H15: at (-0.219, 0.222, 0.880)
H16: at (0.266, -1.970, 0.370)
H17: at (-1.226, 0.197, -1.989)
H18: at (-1.103, 1.598, -0.916)
H19: at (-3.393, 0.908, -0.864)
H20: at (-2.692, 0.401, 0.672)
H21: at (-2.410, -1.673, -0.454)

1461 meV higher:
C1: at (2.543, 0.813, 1.476)
S2: at (2.547, -0.460, 0.298)
O3: at (2.034, -1.729, 0.955)
C4: at (1.220, 0.029, -0.750)
C5: at (-0.251, -0.152, -0.115)
O6: at (-0.455, -1.598, -0.138)
C7: at (-1.350, 0.473, -0.992)
C8: at (-2.674, 0.315, -0.373)
O9: at (-3.087, -1.028, -0.717)
H10: at (1.617, 0.810, 1.959)
H11: at (3.205, 0.389, 2.206)
H12: at (2.768, 1.739, 1.025)
H13: at (1.323, -0.400, -1.693)
H14: at (1.400, 1.155, -1.015)
H15: at (-0.219, 0.208, 0.892)
H16: at (0.161, -1.934, 0.392)
H17: at (-1.209, 0.158, -1.929)
H18: at (-1.134, 1.630, -0.964)
H19: at (-3.432, 0.928, -0.824)
H20: at (-2.670, 0.452, 0.649)
H21: at (-2.386, -1.613, -0.484)

CC(C)(C)/C=C/C=C\C=C\c1cccs1

Relaxed:
C1: at (1.419, -2.367, -1.517)
C2: at (0.035, -2.981, -1.683)
C3: at (-0.275, -3.144, -3.175)
C4: at (0.007, -4.361, -1.018)
C5: at (-1.047, -2.138, -1.066)
C6: at (-0.899, -0.969, -0.425)
C7: at (-2.023, -0.243, 0.134)
C8: at (-1.967, 0.936, 0.792)
C9: at (-0.776, 1.703, 1.066)
C10: at (-0.809, 2.878, 1.726)
C11: at (0.330, 3.712, 2.045)
C12: at (0.299, 4.912, 2.715)
C13: at (1.581, 5.497, 2.878)
C14: at (2.572, 4.733, 2.330)
S15: at (1.952, 3.304, 1.615)
H16: at (1.478, -1.388, -1.994)
H17: at (1.678, -2.254, -0.464)
H18: at (2.166, -3.012, -1.980)
H19: at (-1.265, -3.575, -3.322)
H20: at (-0.244, -2.180, -3.685)
H21: at (0.456, -3.805, -3.644)
H22: at (0.247, -4.284, 0.042)
H23: at (0.735, -5.023, -1.489)
H24: at (-0.978, -4.819, -1.113)
H25: at (-2.053, -2.544, -1.161)
H26: at (0.089, -0.542, -0.316)
H27: at (-2.996, -0.703, 0.005)
H28: at (-2.896, 1.360, 1.155)
H29: at (0.179, 1.317, 0.725)
H30: at (-1.765, 3.262, 2.064)
H31: at (-0.621, 5.349, 3.075)
H32: at (1.761, 6.436, 3.378)
H33: at (3.629, 4.932, 2.306)

4705 meV higher:
C1: at (1.394, -2.421, -1.490)
C2: at (-0.001, -2.966, -1.677)
C3: at (-0.308, -3.110, -3.286)
C4: at (0.051, -4.307, -0.986)
C5: at (-1.102, -2.176, -1.096)
C6: at (-0.906, -0.890, -0.457)
C7: at (-2.087, -0.236, 0.215)
C8: at (-2.058, 1.018, 0.837)
C9: at (-0.779, 1.811, 1.063)
C10: at (-0.826, 2.936, 1.791)
C11: at (0.393, 3.828, 1.960)
C12: at (0.144, 4.832, 2.602)
C13: at (1.584, 5.449, 3.001)
C14: at (2.578, 4.723, 2.321)
S15: at (1.893, 3.330, 1.520)
H16: at (1.517, -1.445, -2.029)
H17: at (1.594, -2.265, -0.459)
H18: at (2.198, -3.094, -1.882)
H19: at (-1.252, -3.646, -3.334)
H20: at (-0.265, -2.266, -3.698)
H21: at (0.440, -3.698, -3.664)
H22: at (0.152, -4.140, 0.151)
H23: at (0.679, -4.979, -1.482)
H24: at (-0.962, -4.784, -1.039)
H25: at (-2.003, -2.688, -1.217)
H26: at (-0.006, -0.596, -0.289)
H27: at (-2.939, -0.663, -0.040)
H28: at (-2.979, 1.327, 1.195)
H29: at (0.216, 1.443, 0.760)
H30: at (-1.791, 3.396, 2.045)
H31: at (-0.601, 5.405, 2.913)
H32: at (1.740, 6.383, 3.440)
H33: at (3.613, 5.048, 2.243)

CC/C(=C\C1CCC1)C1CC1

9609 meV higher:
C1: at (-0.885, -1.468, -2.368)
C2: at (-0.664, -1.611, -0.884)
C3: at (-0.827, -0.300, -0.127)
C4: at (0.209, 0.555, 0.311)
C5: at (1.482, 0.236, 0.042)
C6: at (2.351, 1.333, -0.731)
C7: at (3.252, 1.343, 0.291)
C8: at (2.587, 0.687, 1.096)
C9: at (-2.243, -0.227, 0.221)
C10: at (-3.008, -0.686, 1.522)
C11: at (-2.638, 0.746, 1.463)
H12: at (-0.766, -2.604, -2.777)
H13: at (0.058, -0.854, -2.567)
H14: at (-1.733, -1.084, -2.654)
H15: at (0.319, -2.052, -0.667)
H16: at (-1.257, -2.494, -0.465)
H17: at (-0.258, 1.360, 0.791)
H18: at (1.913, -0.631, -0.394)
H19: at (2.466, 1.277, -1.702)
H20: at (1.655, 2.261, -0.647)
H21: at (4.197, 0.490, -0.134)
H22: at (4.115, 2.102, 0.665)
H23: at (2.141, 1.297, 1.885)
H24: at (2.828, -0.237, 1.790)
H25: at (-3.000, -0.385, -0.603)
H26: at (-2.080, -1.219, 2.145)
H27: at (-4.095, -1.082, 1.466)
H28: at (-3.491, 1.292, 1.289)
H29: at (-2.038, 1.200, 1.850)

Relaxed:
C1: at (-0.768, -1.516, -2.295)
C2: at (-0.672, -1.682, -0.778)
C3: at (-0.906, -0.380, -0.054)
C4: at (0.074, 0.469, 0.281)
C5: at (1.532, 0.296, 0.053)
C6: at (2.288, 1.404, -0.728)
C7: at (3.487, 1.197, 0.221)
C8: at (2.506, 0.566, 1.230)
C9: at (-2.338, -0.084, 0.224)
C10: at (-2.972, -0.634, 1.477)
C11: at (-2.774, 0.849, 1.310)
H12: at (-0.648, -2.472, -2.803)
H13: at (0.005, -0.836, -2.652)
H14: at (-1.734, -1.101, -2.584)
H15: at (0.301, -2.098, -0.521)
H16: at (-1.420, -2.405, -0.444)
H17: at (-0.203, 1.407, 0.756)
H18: at (1.760, -0.672, -0.392)
H19: at (2.435, 1.261, -1.797)
H20: at (1.817, 2.372, -0.559)
H21: at (4.177, 0.453, -0.175)
H22: at (4.050, 2.073, 0.533)
H23: at (2.089, 1.321, 1.897)
H24: at (2.838, -0.286, 1.819)
H25: at (-2.978, -0.114, -0.651)
H26: at (-2.314, -1.140, 2.170)
H27: at (-3.974, -1.029, 1.419)
H28: at (-3.646, 1.460, 1.131)
H29: at (-2.011, 1.315, 1.915)